Distorted molecules: calculated positions (Å) and forces (eV/Å, ±0.009); atoms in the order of the SMILES, hydrogens last

COC[C@H]1C[C@@H]1/C=C/C(C)=O:

Energy above the relaxed shape: 0.219 eV

{"atoms": ["C", "O", "C", "C", "C", "C", "C", "C", "C", "C", "O", "H", "H", "H", "H", "H", "H", "H", "H", "H", "H", "H", "H", "H", "H"],
 "positions": [[-0.248, -4.088, -2.177], [0.228, -2.76, -2.011], [-0.372, -2.092, -0.939], [0.228, -0.714, -0.81], [-0.297, 0.391, -1.67], [-0.649, 0.36, -0.195], [-0.016, 1.319, 0.71], [-0.581, 1.884, 1.775], [0.026, 2.88, 2.67], [1.477, 3.321, 2.362], [-0.549, 3.271, 3.65], [-0.049, -4.674, -1.235], [0.27, -4.579, -2.972], [-1.32, -4.104, -2.369], [-1.473, -2.022, -1.155], [-0.279, -2.638, -0.02], [1.247, -0.693, -0.558], [0.373, 1.123, -2.057], [-1.122, 0.149, -2.384], [-1.669, 0.108, 0.038], [1.01, 1.627, 0.428], [-1.579, 1.598, 2.066], [2.163, 2.491, 2.35], [1.768, 4.061, 3.106], [1.5, 3.79, 1.346]],
 "forces": [[0.003, 0.048, 1.888], [0.464, -0.585, -0.576], [-1.127, 0.675, -0.823], [-1.711, -0.402, -0.449], [-1.172, -0.743, -0.623], [0.382, 0.125, -0.069], [1.079, 0.545, -0.593], [-0.666, -0.037, 0.291], [1.901, -0.582, -0.771], [-1.082, 0.875, -0.716], [-0.603, 0.457, 0.661], [-0.268, 0.423, -0.777], [0.398, 0.049, -0.575], [-0.13, 0.042, -0.046], [0.629, 0.181, 0.287], [0.255, -0.487, 0.637], [1.123, 0.074, 0.3], [0.424, 0.451, 0.062], [0.82, 0.127, 0.816], [-0.15, -0.183, 0.065], [-0.592, -0.237, 0.171], [-0.23, -0.032, 0.013], [0.156, -0.345, 0.092], [0.043, -0.114, -0.069], [0.055, -0.323, 0.806]]}

C[S@](=O)[C@@H](O)[C@@H](O)C=O:

Energy above the relaxed shape: 2.581 eV

{"atoms": ["C", "S", "O", "C", "O", "C", "O", "C", "O", "H", "H", "H", "H", "H", "H", "H", "H"],
 "positions": [[-0.771, 2.027, 1.632], [0.687, 1.346, 0.793], [0.826, 2.188, -0.305], [-0.226, -0.121, -0.101], [-0.992, 0.552, -1.06], [0.863, -1.087, -0.519], [1.371, -1.639, 0.519], [0.18, -2.207, -1.289], [0.318, -3.322, -0.889], [-0.592, 2.963, 2.008], [-1.067, 1.325, 2.443], [-1.64, 2.032, 0.999], [-0.849, -0.423, 0.547], [-0.437, 1.267, -1.332], [1.522, -0.472, -1.279], [1.506, -2.461, 0.488], [-0.333, -2.038, -2.111]],
 "forces": [[-0.884, -3.665, 0.389], [-1.72, -3.739, 4.634], [1.519, 4.313, -5.552], [3.542, 4.173, -3.076], [0.08, -1.853, 0.141], [-2.377, 1.721, -5.236], [1.423, 9.555, 5.108], [2.571, 0.223, 2.782], [0.053, -1.71, 0.495], [0.771, 2.187, 0.842], [0.464, 0.503, -0.143], [-0.057, 0.166, -0.806], [-4.317, -3.159, 4.864], [0.768, 1.416, -0.706], [-0.502, -1.184, 1.334], [1.387, -10.192, -0.906], [-2.722, 1.245, -4.164]]}

NC(=O)[C@H](Cl)C[C@H]1CO1:

Energy above the relaxed shape: 0.332 eV

{"atoms": ["N", "C", "O", "C", "Cl", "C", "C", "C", "O", "H", "H", "H", "H", "H", "H", "H", "H"],
 "positions": [[0.11, 2.79, 1.043], [-0.397, 1.624, 0.766], [-1.223, 1.042, 1.403], [0.201, 0.905, -0.437], [0.149, 1.949, -1.883], [-0.431, -0.46, -0.816], [-0.025, -1.472, 0.229], [0.36, -2.801, -0.208], [1.351, -1.862, 0.177], [0.6, 3.345, 0.363], [-0.361, 3.303, 1.795], [1.283, 0.727, -0.289], [-1.461, -0.272, -0.848], [-0.049, -0.787, -1.756], [-0.406, -1.335, 1.205], [0.342, -3.057, -1.256], [0.238, -3.689, 0.491]],
 "forces": [[0.352, 3.118, 1.457], [0.339, -2.285, -2.143], [-1.523, -0.617, 1.502], [1.257, -0.861, -0.953], [-0.079, 0.453, -0.276], [1.508, 1.055, 1.84], [-0.29, -0.027, -1.12], [-0.202, -1.799, 1.193], [0.242, 0.217, -0.035], [-0.009, -0.26, -0.056], [0.452, -0.357, -0.552], [-0.477, 0.194, 0.202], [-1.625, -0.28, -0.114], [0.215, 0.019, -0.711], [-0.32, 0.116, 0.866], [-0.018, 0.061, -0.186], [0.178, 1.251, -0.916]]}

[SiH3][C@H]1C[C@@H]1C1CCC1:

Energy above the relaxed shape: 0.249 eV

{"atoms": ["Si", "C", "C", "C", "C", "C", "C", "C", "H", "H", "H", "H", "H", "H", "H", "H", "H", "H", "H", "H", "H", "H"],
 "positions": [[-1.292, 2.264, -2.075], [-0.885, 0.545, -1.495], [0.43, -0.143, -1.999], [0.258, 0.234, -0.571], [0.101, -0.759, 0.532], [-0.42, -0.306, 1.945], [0.574, -1.331, 2.58], [1.368, -1.27, 1.27], [0.015, 2.979, -2.161], [-2.139, 2.916, -1.075], [-1.927, 2.227, -3.379], [-1.692, -0.129, -1.354], [1.083, 0.39, -2.614], [0.342, -1.241, -2.148], [0.852, 1.108, -0.26], [-0.44, -1.625, 0.122], [-1.46, -0.401, 2.152], [-0.127, 0.724, 2.153], [0.125, -2.293, 2.742], [1.099, -1.046, 3.505], [1.878, -2.199, 0.921], [2.132, -0.524, 1.299]],
 "forces": [[0.908, -0.492, 0.61], [1.068, 0.138, -0.595], [-1.998, -1.924, 1.307], [0.81, 1.584, 0.739], [0.282, -0.393, 0.162], [0.764, -0.377, -0.51], [0.207, 0.945, 0.255], [0.262, -1.361, -0.502], [-0.257, 0.005, -0.054], [-0.218, 0.233, 0.029], [-0.268, 0.091, -0.391], [-0.721, -0.574, -0.099], [0.847, 0.675, -0.782], [0.14, 0.97, -0.306], [-0.247, -0.312, -0.107], [-0.18, 0.132, 0.393], [-0.824, -0.18, 0.158], [0.148, -0.054, -0.077], [-0.315, -0.419, -0.063], [-0.237, 0.009, -0.388], [-0.582, 0.535, 0.13], [0.412, 0.768, 0.089]]}

C[Si](C)(C)[C@H]1C[C@H]2CCC[C@@H]1C2:

Energy above the relaxed shape: 1.549 eV

{"atoms": ["C", "Si", "C", "C", "C", "C", "C", "C", "C", "C", "C", "C", "H", "H", "H", "H", "H", "H", "H", "H", "H", "H", "H", "H", "H", "H", "H", "H", "H", "H", "H", "H", "H", "H"],
 "positions": [[-2.502, 1.373, 1.002], [-1.355, -0.134, 1.179], [-1.306, -0.625, 2.903], [-2.042, -1.431, 0.124], [0.368, 0.443, 0.679], [1.459, -0.579, 0.636], [2.425, -0.172, -0.498], [2.023, -0.813, -1.893], [0.569, -0.684, -2.133], [0.014, 0.663, -1.89], [0.59, 1.392, -0.541], [2.13, 1.325, -0.652], [-3.547, 1.092, 1.413], [-2.581, 1.785, -0.008], [-2.178, 2.219, 1.638], [-0.931, 0.135, 3.662], [-0.585, -1.558, 3.067], [-2.267, -0.944, 3.354], [-2.264, -1.233, -0.961], [-3.019, -1.747, 0.572], [-1.405, -2.371, 0.041], [0.662, 1.162, 1.534], [1.108, -1.622, 0.513], [2.087, -0.585, 1.585], [3.407, -0.318, -0.245], [2.665, -0.497, -2.638], [2.203, -1.92, -1.742], [0.012, -1.367, -1.383], [0.301, -1.084, -3.084], [-1.019, 0.696, -1.796], [0.345, 1.332, -2.689], [0.132, 2.324, -0.486], [2.457, 1.782, -1.604], [2.49, 1.901, 0.15]],
 "forces": [[-1.114, -0.136, 1.221], [0.261, 2.579, -1.34], [1.381, -1.974, 3.468], [-0.756, -2.695, -1.519], [-0.374, 2.58, 1.546], [1.999, -1.406, 0.8], [-3.053, 1.047, -2.039], [0.45, -2.603, 3.814], [-1.728, -1.575, 1.915], [2.412, 2.713, 1.036], [0.476, -4.609, -1.986], [-1.257, 0.415, -1.043], [1.451, 0.447, -0.883], [-0.158, -0.314, 0.037], [0.018, -0.417, -0.167], [-0.244, -0.604, -1.252], [-1.385, 1.793, -0.426], [0.276, 0.038, -0.533], [0.213, 0.398, 1.113], [0.678, 0.095, -0.311], [-0.69, 1.011, 0.479], [-0.629, -0.99, -0.726], [0.123, 0.398, -0.05], [-0.951, -0.02, -0.903], [2.403, -0.699, 0.384], [1.104, 0.937, -1.633], [0.099, 0.917, -0.464], [1.049, 0.75, -1.142], [-0.25, -0.106, -0.875], [-2.038, -0.135, -0.212], [-0.329, 0.12, -0.188], [-0.553, 1.661, 0.38], [0.146, -0.352, 0.396], [0.971, 0.737, 1.104]]}

N#CC1=CCC[C@H]1[C@H]1CO1:

Energy above the relaxed shape: 8.007 eV

{"atoms": ["N", "C", "C", "C", "C", "C", "C", "C", "C", "O", "H", "H", "H", "H", "H", "H", "H", "H", "H"],
 "positions": [[2.406, -2.496, -0.468], [1.698, -1.45, -0.238], [1.266, -0.381, 0.112], [1.735, 0.936, 0.118], [0.819, 1.984, 0.533], [-0.574, 1.087, 1.076], [-0.128, -0.259, 0.615], [-1.19, -0.546, -0.978], [-1.706, -1.942, -1.003], [-2.467, -0.665, -0.539], [2.847, 1.163, 0.069], [1.006, 2.505, 1.493], [0.429, 2.57, -0.344], [-0.181, 1.126, 2.229], [-1.336, 1.516, 0.819], [-0.547, -1.149, 1.115], [-1.043, 0.406, -1.566], [-1.464, -2.649, -0.489], [-1.8, -2.065, -2.28]],
 "forces": [[-4.952, 6.437, 1.227], [11.077, -18.333, -4.998], [-6.076, 14.537, 4.744], [3.31, -1.437, 0.261], [-3.941, -0.345, 0.673], [14.115, -3.628, 5.165], [-4.359, -2.305, -3.838], [2.565, 2.0, 4.703], [-2.947, 11.219, -12.097], [-0.805, -2.932, -0.189], [-1.487, -0.35, -0.589], [0.721, 0.459, -1.411], [0.863, 0.078, 1.039], [-2.242, 0.015, -2.252], [-8.664, 4.067, -2.424], [0.511, 0.537, 0.155], [0.383, -1.848, -0.57], [2.575, -7.581, 6.424], [-0.649, -0.59, 3.978]]}

NC[C@H](CC(N)=O)Cc1ccccc1:

Energy above the relaxed shape: 3.232 eV

{"atoms": ["N", "C", "C", "C", "C", "N", "O", "C", "C", "C", "C", "C", "C", "C", "H", "H", "H", "H", "H", "H", "H", "H", "H", "H", "H", "H", "H", "H", "H", "H"],
 "positions": [[-1.117, 3.326, -0.067], [-0.063, 2.372, -0.662], [-0.399, 0.972, -0.296], [-0.511, 0.737, 1.116], [0.521, 1.197, 2.06], [0.398, 2.493, 2.465], [1.522, 0.442, 2.349], [0.822, 0.036, -0.893], [0.468, -1.29, -0.872], [0.965, -2.153, 0.251], [0.627, -3.522, 0.417], [-0.081, -4.043, -0.677], [-0.646, -3.307, -1.86], [-0.255, -1.914, -1.836], [-2.055, 3.002, -0.378], [-0.9, 4.302, -0.41], [0.011, 2.524, -1.77], [0.864, 2.725, -0.258], [-1.251, 0.648, -0.94], [-1.584, 1.228, 1.384], [-0.771, -0.378, 1.344], [1.172, 2.88, 2.883], [-0.372, 3.069, 1.89], [0.957, 0.356, -1.841], [1.592, 0.311, -0.325], [1.617, -1.667, 1.051], [0.933, -4.156, 1.232], [-0.353, -5.169, -0.53], [-1.229, -3.832, -2.485], [-0.629, -1.353, -2.654]],
 "forces": [[0.773, 0.094, -0.903], [-1.527, 2.29, -0.68], [2.291, -1.389, -3.874], [-5.921, -2.011, 3.019], [3.732, -1.047, 0.458], [-3.978, -0.568, -2.736], [-2.95, 2.383, -0.484], [-3.815, 3.536, 0.875], [1.311, -6.719, 3.577], [0.147, 1.194, 0.541], [-0.201, 2.251, -2.715], [-2.446, -2.144, -1.257], [5.124, 1.859, 6.931], [-2.014, -2.597, -1.526], [0.955, 0.767, 0.114], [-0.791, -1.615, 0.361], [-0.167, -0.385, 0.788], [0.674, -0.118, 0.368], [0.093, 0.184, 1.085], [2.384, -0.767, -0.025], [0.89, 1.781, -0.523], [1.712, 1.211, 1.044], [2.403, -1.359, 1.662], [0.577, 1.188, -3.178], [3.377, 0.604, 2.207], [-1.066, -0.439, -1.243], [0.123, 0.175, 0.078], [0.351, 2.026, -0.74], [-1.832, -1.221, -2.45], [-0.214, 0.837, -0.771]]}